Geometry and vibrations (computed, isolated molecules, Å, at the energy minimum)

C(=N/C1CCCCC1)/[C@H]1OC[C@@H]2[C@H]3NCC[C@@H]3O[C@@H]21, C15H24N2O2:

Harmonic vibrations (cm^-1): 28, 40, 50, 61, 107, 115, 145, 156, 182, 233, 263, 282, 299, 326, 337, 382, 427, 450, 459, 474, 512, 550, 583, 630, 652, 664, 670, 751, 780, 789, 801, 825, 843, 846, 861, 889, 892, 914, 921, 932, 949, 958, 959, 968, 988, 1017, 1019, 1047, 1057, 1058, 1063, 1086, 1097, 1104, 1117, 1126, 1136, 1155, 1170, 1176, 1180, 1182, 1213, 1223, 1246, 1251, 1264, 1276, 1279, 1290, 1296, 1306, 1312, 1323, 1328, 1349, 1352, 1359, 1367, 1375, 1381, 1385, 1390, 1391, 1397, 1401, 1413, 1421, 1425, 1467, 1478, 1486, 1489, 1494, 1501, 1507, 1519, 1520, 1704, 2943, 3007, 3011, 3012, 3016, 3020, 3031, 3040, 3042, 3066, 3068, 3069, 3072, 3074, 3076, 3085, 3088, 3090, 3093, 3096, 3114, 3122, 3136, 3493
Zero-point energy: 1009.5 kJ/mol
Entropy at 298.15 K (vibrations below 60 cm^-1 counted as 60): 540.7 J/(mol K)
Rotational constants (GHz): 0.893, 0.181, 0.166

43
C(=N/C1CCCCC1)/[C@H]1OC[C@@H]2[C@H]3NCC[C@@H]3O[C@@H]21
C -0.14 -1.90 0.81
N 1.04 -2.11 0.41
C 1.56 -1.37 -0.74
C 1.98 -2.38 -1.81
C 3.15 -3.24 -1.37
C 4.34 -2.38 -0.95
C 3.94 -1.41 0.15
C 2.77 -0.54 -0.29
C -1.17 -0.94 0.23
O -2.42 -1.15 0.87
C -2.42 -0.34 2.04
C -1.79 0.98 1.61
C -2.71 1.90 0.83
N -3.42 3.06 1.35
C -3.65 3.85 0.10
C -2.69 3.32 -1.03
C -1.76 2.46 -0.20
O -1.12 1.31 -0.72
C -0.82 0.54 0.46
H -0.50 -2.48 1.65
H 0.82 -0.69 -1.17
H 2.26 -1.82 -2.71
H 1.12 -3.00 -2.07
H 3.44 -3.92 -2.18
H 2.84 -3.86 -0.52
H 4.70 -1.82 -1.81
H 5.17 -3.01 -0.61
H 4.78 -0.77 0.43
H 3.65 -1.97 1.04
H 2.47 0.14 0.51
H 3.07 0.09 -1.14
H -1.32 -1.13 -0.83
H -1.82 -0.81 2.83
H -3.45 -0.24 2.38
H -1.27 1.50 2.41
H -3.43 1.28 0.29
H -2.78 3.59 1.94
H -3.50 4.91 0.30
H -4.69 3.72 -0.21
H -3.23 2.71 -1.74
H -2.20 4.13 -1.57
H -1.02 3.10 0.30
H 0.23 0.68 0.72

C(=N/C1CCCCC1)/c1ccc2ncncc2c1, C15H17N3:

Harmonic vibrations (cm^-1): 25, 40, 55, 100, 122, 160, 176, 239, 246, 289, 318, 382, 391, 398, 424, 442, 469, 484, 497, 526, 538, 586, 639, 656, 676, 767, 795, 800, 802, 821, 857, 860, 892, 909, 912, 936, 938, 949, 960, 969, 986, 997, 1008, 1051, 1073, 1082, 1092, 1093, 1123, 1166, 1170, 1181, 1211, 1214, 1267, 1274, 1286, 1290, 1294, 1337, 1344, 1350, 1373, 1380, 1386, 1388, 1389, 1404, 1412, 1422, 1449, 1464, 1488, 1492, 1494, 1499, 1512, 1529, 1610, 1622, 1670, 1686, 2995, 3015, 3020, 3025, 3029, 3035, 3071, 3077, 3078, 3081, 3085, 3088, 3148, 3178, 3188, 3193, 3213
Zero-point energy: 778.3 kJ/mol
Entropy at 298.15 K (vibrations below 60 cm^-1 counted as 60): 503.2 J/(mol K)
Rotational constants (GHz): 0.790, 0.228, 0.196

35
C(=N/C1CCCCC1)/c1ccc2ncncc2c1
C -0.36 2.15 1.00
N 0.72 2.22 0.32
C 1.30 1.05 -0.31
C 2.78 0.99 0.06
C 3.47 -0.17 -0.64
C 3.31 -0.07 -2.16
C 1.84 0.02 -2.54
C 1.15 1.18 -1.83
C -1.24 0.98 1.26
C -1.73 0.82 2.59
C -2.56 -0.21 2.93
C -2.96 -1.14 1.94
N -3.79 -2.16 2.28
C -4.14 -2.97 1.30
N -3.77 -2.90 -0.00
C -2.97 -1.92 -0.32
C -2.51 -0.97 0.62
C -1.64 0.10 0.29
H -0.68 3.07 1.49
H 0.83 0.12 0.01
H 3.25 1.94 -0.22
H 2.87 0.90 1.15
H 3.04 -1.12 -0.30
H 4.53 -0.20 -0.37
H 3.78 -0.92 -2.65
H 3.83 0.83 -2.51
H 1.34 -0.92 -2.28
H 1.73 0.14 -3.62
H 1.60 2.13 -2.13
H 0.10 1.23 -2.10
H -1.43 1.54 3.34
H -2.92 -0.34 3.94
H -4.80 -3.79 1.56
H -2.66 -1.84 -1.36
H -1.32 0.21 -0.73

C(=N/C1CCCCCC1)/[C@]12CCC[C@@H]1COCC2, C16H27NO:

Harmonic vibrations (cm^-1): 34, 47, 63, 84, 105, 136, 143, 154, 184, 219, 248, 282, 289, 310, 324, 352, 363, 386, 431, 449, 488, 499, 533, 539, 594, 636, 646, 692, 735, 767, 798, 811, 833, 855, 859, 866, 879, 905, 917, 924, 937, 941, 976, 988, 994, 1003, 1030, 1034, 1046, 1049, 1064, 1088, 1100, 1104, 1121, 1137, 1148, 1154, 1167, 1180, 1201, 1225, 1228, 1236, 1237, 1247, 1259, 1267, 1288, 1296, 1304, 1314, 1324, 1328, 1337, 1343, 1356, 1365, 1372, 1378, 1382, 1382, 1395, 1396, 1399, 1401, 1414, 1416, 1437, 1483, 1489, 1490, 1493, 1493, 1495, 1501, 1505, 1512, 1515, 1519, 1525, 1697, 2991, 2996, 3010, 3010, 3015, 3016, 3020, 3028, 3031, 3035, 3036, 3041, 3050, 3059, 3064, 3065, 3068, 3072, 3074, 3081, 3087, 3093, 3098, 3105, 3114, 3122, 3130
Zero-point energy: 1085.0 kJ/mol
Entropy at 298.15 K (vibrations below 60 cm^-1 counted as 60): 542.4 J/(mol K)
Rotational constants (GHz): 0.832, 0.238, 0.206

45
C(=N/C1CCCCCC1)/[C@]12CCC[C@@H]1COCC2
C 0.49 0.86 0.98
N 0.09 -0.34 1.10
C -0.42 -1.11 -0.04
C -1.89 -1.45 0.25
C -2.12 -2.65 1.17
C -2.18 -3.98 0.41
C -0.86 -4.48 -0.16
C -0.09 -3.47 -1.02
C 0.50 -2.32 -0.21
C 0.58 1.74 -0.26
C 1.62 1.18 -1.25
C 2.98 1.51 -0.61
C 2.72 2.70 0.35
C 1.26 3.07 0.11
C 0.50 3.80 1.21
O -0.87 3.42 1.22
C -1.38 3.32 -0.10
C -0.82 2.07 -0.82
H 0.83 1.31 1.91
H -0.40 -0.54 -0.97
H -2.34 -0.56 0.69
H -2.40 -1.63 -0.70
H -3.07 -2.52 1.69
H -1.35 -2.68 1.94
H -2.90 -3.87 -0.41
H -2.58 -4.75 1.07
H -1.06 -5.38 -0.75
H -0.21 -4.78 0.66
H -0.72 -3.09 -1.83
H 0.73 -4.01 -1.51
H 0.76 -2.68 0.79
H 1.43 -1.97 -0.66
H 1.50 1.72 -2.20
H 1.50 0.12 -1.46
H 3.72 1.75 -1.36
H 3.35 0.65 -0.05
H 3.39 3.54 0.17
H 2.86 2.39 1.39
H 1.21 3.68 -0.80
H 0.59 4.88 1.10
H 0.89 3.53 2.20
H -1.14 4.23 -0.66
H -2.46 3.26 -0.01
H -0.75 2.27 -1.89
H -1.50 1.23 -0.68

C(=N\C1CCCCCC1)/[C@]12CCC[C@@H]1COCC2, C16H27NO:

Harmonic vibrations (cm^-1): 16, 42, 55, 85, 90, 122, 159, 175, 190, 201, 258, 281, 289, 296, 317, 346, 354, 395, 432, 438, 467, 496, 507, 540, 574, 599, 642, 679, 743, 765, 797, 820, 835, 849, 858, 868, 891, 913, 920, 939, 950, 969, 974, 996, 1000, 1008, 1031, 1035, 1043, 1064, 1067, 1090, 1099, 1109, 1122, 1137, 1146, 1163, 1174, 1181, 1208, 1225, 1228, 1232, 1234, 1242, 1255, 1272, 1288, 1296, 1303, 1314, 1323, 1328, 1335, 1344, 1353, 1362, 1368, 1373, 1378, 1382, 1385, 1396, 1400, 1401, 1406, 1414, 1421, 1479, 1484, 1490, 1491, 1492, 1493, 1494, 1506, 1509, 1512, 1516, 1521, 1709, 2954, 2994, 3002, 3011, 3011, 3014, 3016, 3021, 3025, 3030, 3033, 3037, 3044, 3046, 3059, 3064, 3067, 3068, 3070, 3074, 3076, 3078, 3084, 3096, 3113, 3114, 3126
Zero-point energy: 1083.2 kJ/mol
Entropy at 298.15 K (vibrations below 60 cm^-1 counted as 60): 545.0 J/(mol K)
Rotational constants (GHz): 0.833, 0.214, 0.210

45
C(=N\C1CCCCCC1)/[C@]12CCC[C@@H]1COCC2
C -0.79 0.34 0.76
N 0.29 0.36 0.09
C 0.29 1.13 -1.15
C 0.39 0.12 -2.29
C 0.94 0.66 -3.62
C 2.46 0.60 -3.71
C 3.21 1.59 -2.82
C 2.83 1.58 -1.34
C 1.44 2.14 -1.08
C -0.94 -0.43 2.05
C 0.37 -1.13 2.43
C 0.41 -2.40 1.54
C -1.03 -2.59 1.00
C -1.87 -1.64 1.84
C -3.22 -1.20 1.30
O -3.58 0.10 1.77
C -3.10 0.34 3.09
C -1.57 0.48 3.12
H -1.68 0.89 0.43
H -0.65 1.69 -1.25
H -0.60 -0.31 -2.44
H 1.03 -0.71 -1.96
H 0.58 1.68 -3.79
H 0.53 0.05 -4.43
H 2.77 -0.42 -3.45
H 2.77 0.76 -4.74
H 3.05 2.60 -3.21
H 4.28 1.39 -2.92
H 3.56 2.18 -0.80
H 2.91 0.57 -0.93
H 1.24 2.94 -1.80
H 1.40 2.60 -0.10
H 0.33 -1.41 3.48
H 1.24 -0.49 2.27
H 0.74 -3.26 2.11
H 1.11 -2.26 0.72
H -1.08 -2.30 -0.05
H -1.37 -3.63 1.07
H -2.01 -2.09 2.83
H -3.20 -1.13 0.21
H -4.00 -1.92 1.57
H -3.42 -0.47 3.75
H -3.59 1.25 3.42
H -1.21 0.21 4.11
H -1.29 1.52 2.94